## Bonds broken and formed, calculated (gas phase, 298.15 K, bond dissociation enthalpies in kJ/mol, ±3 kJ/mol)

CCC1CCN(C(C)(C)C)C(=O)C1 + CCl → CCC1CCN(C)C(=O)C1 + CC(C)(C)Cl
Broken: N-C in CCC1CCN(C(C)(C)C)C(=O)C1 359, C-Cl in CCl 350
Formed: N-C in CCC1CCN(C)C(=O)C1 385, C-Cl in CC(C)(C)Cl 357
ΔH = 709 - 742 = -33 kJ/mol